## Computed isomers (isolated molecules, 298.15 K)

### C12H20O3S (±0.3 kcal/mol)

isomer: enthalpy above the lowest of these (kcal/mol)
C1C[C@H](C[C@H]2SCC[C@H]3COCO[C@@H]32)CO1: 0.0
C1C[C@H](C[C@H]2SCC[C@@H]3COCO[C@H]32)CO1: 1.1
C1C[C@H](C[C@H]2SCC[C@H]3COCO[C@H]32)CO1: 2.3
C1C[C@H](C[C@@H]2SCC[C@H]3COCO[C@H]32)CO1: 4.6

### C6H7NO3S (±0.5 kcal/mol)

CC#CCC(=O)SC[N+](=O)[O-]: 0.0
C#CCCSC(=O)C[N+](=O)[O-]: 5.1

### C16H24N2S2 (±0.3 kcal/mol)

NCc1cncc(S[C@H]2CCCC[C@H]3SCCC[C@H]32)c1: 0.0
NCc1cncc(S[C@H]2CCCC[C@@H]3SCCC[C@H]32)c1: 0.1
NCc1cncc(S[C@H]2CCCC[C@@H]3SCCC[C@@H]32)c1: 0.4
NCc1cncc(S[C@H]2CCCC[C@H]3SCCC[C@@H]32)c1: 0.6

### C6H7NOS (±0.19 kcal/mol)

C[S@](=O)[C@@H]1C=C1CC#N: 0.0
C[S@](=O)[C@H]1C=C1CC#N: 0.4